**Isomers (computed, gas phase, 298.15 K, machine-learned potential, ±1.5 kJ/mol)**

C5H11NO2Si:

isomer: relative enthalpy (kJ/mol)
CN(/C=C/C(=O)O)C[SiH3]: 0.0
CC(=O)N/C=C\[C@@H](O)[SiH3]: 5.7
CN(/C=C/[SiH3])CC(=O)O: 5.9
NCC(=O)/C=C/[C@@H](O)[SiH3]: 77.7
COC([SiH3])(CC#N)OC: 113.3
C[Si](C)(C)/C=C/[N+](=O)[O-]: 158.1

C6H11NO:

N=C(O)CC1CCC1: 0.0
C=CCC/N=C/OC: 66.9
COCC#CCCN: 171.6
CN(C)CC#CCO: 182.3
C/[N+]([O-])=C/C1CCC1: 212.9

C11H8N2O2:

C=C(/C=C/C#N)c1ccc([N+](=O)[O-])cc1: 0.0
C=C(/C=C\C#N)c1ccc([N+](=O)[O-])cc1: 5.9